Tautomeric equilibria, computed (isolated molecules, 298.15 K, machine-learned potential, ±2 kJ/mol)

tautomer A	tautomer B	ΔH (A to B) (kJ/mol)	ΔG (A to B) (kJ/mol)	B at equilibrium (%)
O=Cc1c(Oc2ccc3cn[nH]c3n2)ccnc1CO	O=Cc1c(Oc2ccc3c[nH]nc3n2)ccnc1CO	22	23	<1
O=Cc1c(Oc2ccc3cnnc-3[nH]2)ccnc1CO	O=Cc1c(Oc2ccc3c[nH]nc3n2)ccnc1CO	-86	-85	>99
C#Cc1ccc(=NC(C)=O)[nH]n1	C#Cc1ccc(NC(C)=O)nn1	-19	-21	>99
C#Cc1ccc(NC(=C)O)nn1	C#Cc1ccc(NC(C)=O)nn1	-93	-96	>99
C#Cc1ccc(=NC(=C)O)[nH]n1	C#Cc1ccc(NC(C)=O)nn1	-117	-121	>99
C#Cc1ccc(N=C(C)O)nn1	C#Cc1ccc(NC(C)=O)nn1	-23	-26	>99